# Electron affinities of radicals, calculated (isolated molecules, 298.15 K, ±2 kJ/mol)

| radical | anion | electron affinity (kJ/mol) |
| --- | --- | --- |
| COC(=O)c1cc(C([NH])=O)no1 | COC(=O)c1cc(C([NH-])=O)no1 | 334.1 |
| COC(=O)c1cc(C[O])no1 | COC(=O)c1cc(C[O-])no1 | 243.5 |